**Conformers (calculated, gas phase, atoms numbered as in the SMILES, hydrogens last, machine-learned potential, ±0.004 eV)**

C#CCC/C(=N\C)C(F)F

{"conformer": "1", "shape": "C2-C3-C4-C5 -179°; C3-C4-C5-N6 80°; C4-C5-C8-F9 -61°", "relative_energy_ev": 0.000}
{"conformer": "2", "shape": "C2-C3-C4-C5 59°; C3-C4-C5-N6 -103°; C4-C5-C8-F9 -57°", "relative_energy_ev": 0.025}

C#CCC/C(=N/C)C1CCC1

{"conformer": "1", "shape": "C2-C3-C4-C5 -179°; C3-C4-C5-N6 6°; C4-C5-C8-C9 -115°", "relative_energy_ev": 0.000}
{"conformer": "2", "shape": "C2-C3-C4-C5 -64°; C3-C4-C5-N6 -67°; C4-C5-C8-C9 -13°", "relative_energy_ev": 0.038}
{"conformer": "3", "shape": "C2-C3-C4-C5 180°; C3-C4-C5-N6 4°; C4-C5-C8-C9 100°", "relative_energy_ev": 0.056}
{"conformer": "4", "shape": "C2-C3-C4-C5 63°; C3-C4-C5-N6 83°; C4-C5-C8-C9 -131°", "relative_energy_ev": 0.057}
{"conformer": "5", "shape": "C2-C3-C4-C5 178°; C3-C4-C5-N6 87°; C4-C5-C8-C9 114°", "relative_energy_ev": 0.065}

C#CCC/C(=N\C)C1CCC1

{"conformer": "1", "shape": "C2-C3-C4-C5 180°; C3-C4-C5-N6 -76°; C4-C5-C8-C9 -173°", "relative_energy_ev": 0.000}
{"conformer": "2", "shape": "C2-C3-C4-C5 177°; C3-C4-C5-N6 81°; C4-C5-C8-C9 -81°", "relative_energy_ev": 0.011}
{"conformer": "3", "shape": "C2-C3-C4-C5 62°; C3-C4-C5-N6 -118°; C4-C5-C8-C9 -96°", "relative_energy_ev": 0.013}
{"conformer": "4", "shape": "C2-C3-C4-C5 -59°; C3-C4-C5-N6 121°; C4-C5-C8-C9 -58°", "relative_energy_ev": 0.016}
{"conformer": "5", "shape": "C2-C3-C4-C5 179°; C3-C4-C5-N6 91°; C4-C5-C8-C9 -82°", "relative_energy_ev": 0.020}

C#CCC/C(=N/C)[C@H]1CO1

{"conformer": "1", "shape": "C2-C3-C4-C5 -66°; C3-C4-C5-N6 -46°; C4-C5-C8-C9 -51°", "relative_energy_ev": 0.000}
{"conformer": "2", "shape": "C2-C3-C4-C5 -179°; C3-C4-C5-N6 101°; C4-C5-C8-C9 -61°", "relative_energy_ev": 0.012}
{"conformer": "3", "shape": "C2-C3-C4-C5 -56°; C3-C4-C5-N6 114°; C4-C5-C8-C9 -76°", "relative_energy_ev": 0.021}
{"conformer": "4", "shape": "C2-C3-C4-C5 176°; C3-C4-C5-N6 -104°; C4-C5-C8-C9 -79°", "relative_energy_ev": 0.053}
{"conformer": "5", "shape": "C2-C3-C4-C5 -180°; C3-C4-C5-N6 71°; C4-C5-C8-C9 72°", "relative_energy_ev": 0.127}

C#CCC/C(=N\C)[C@H]1CO1

{"conformer": "1", "shape": "C2-C3-C4-C5 -63°; C3-C4-C5-N6 103°; C4-C5-C8-C9 -53°", "relative_energy_ev": 0.000}
{"conformer": "2", "shape": "C2-C3-C4-C5 -178°; C3-C4-C5-N6 -85°; C4-C5-C8-C9 -25°", "relative_energy_ev": 0.023}
{"conformer": "3", "shape": "C2-C3-C4-C5 66°; C3-C4-C5-N6 -93°; C4-C5-C8-C9 -23°", "relative_energy_ev": 0.044}
{"conformer": "4", "shape": "C2-C3-C4-C5 -179°; C3-C4-C5-N6 -97°; C4-C5-C8-C9 -150°", "relative_energy_ev": 0.092}

C#CCC/C(=N/C)N(C)C

{"conformer": "1", "shape": "C2-C3-C4-C5 179°; C3-C4-C5-N6 -2°; C4-C5-N8-C9 19°", "relative_energy_ev": 0.000}
{"conformer": "2", "shape": "C2-C3-C4-C5 64°; C3-C4-C5-N6 82°; C4-C5-N8-C9 -21°", "relative_energy_ev": 0.035}
{"conformer": "3", "shape": "C2-C3-C4-C5 177°; C3-C4-C5-N6 103°; C4-C5-N8-C9 -24°", "relative_energy_ev": 0.050}
{"conformer": "4", "shape": "C2-C3-C4-C5 67°; C3-C4-C5-N6 60°; C4-C5-N8-C9 -129°", "relative_energy_ev": 0.052}
{"conformer": "5", "shape": "C2-C3-C4-C5 57°; C3-C4-C5-N6 -113°; C4-C5-N8-C9 28°", "relative_energy_ev": 0.077}